Calculated conformers (gas phase, atoms numbered as in the SMILES, hydrogens last, ±0.4 kJ/mol)

C#CCC(=O)CBr

| conformer | shape | relative energy (kJ/mol) |
| --- | --- | --- |
| 1 | C2-C3-C4-O5 -137°; C3-C4-C6-Br7 61° | 0.00 |
| 2 | C2-C3-C4-O5 -14°; C3-C4-C6-Br7 46° | 6.65 |

12
C#CCC(=O)CBr conformer 1, 0.00 kJ/mol
C 0.8694 1.6673 -1.5782
C 0.2019 1.3325 -0.6332
C -0.6121 0.8878 0.4926
C -0.8762 -0.6128 0.4834
O -1.9681 -1.0559 0.7423
C 0.2702 -1.5366 0.1459
Br 1.6953 -1.3122 1.4474
H 1.4576 1.9780 -2.4054
H -0.1013 1.1270 1.4275
H -1.5792 1.3851 0.5007
H -0.0599 -2.5664 0.1968
H 0.7024 -1.2937 -0.8197

12
C#CCC(=O)CBr conformer 2, 6.65 kJ/mol
C -1.1207 -0.9740 2.6320
C -0.8682 -0.7532 1.4762
C -0.5627 -0.4951 0.0776
C 0.4328 0.6366 -0.1201
O 0.7305 1.4169 0.7477
C 1.1039 0.7419 -1.4753
Br -0.1376 0.5572 -2.9550
H -1.3424 -1.1624 3.6527
H -1.4698 -0.2274 -0.4686
H -0.1798 -1.3929 -0.4123
H 1.8326 -0.0571 -1.5903
H 1.5815 1.7096 -1.5646

C#CCC(=O)CC(N)=O

| conformer | shape | relative energy (kJ/mol) |
| --- | --- | --- |
| 1 | C2-C3-C4-O5 135°; C3-C4-C6-C7 -149°; C4-C6-C7-N8 -36°; C6-C7-N8-H15 176°; hydrogen bond N8-H···O5 2.00 Å | 0.00 |
| 2 | C2-C3-C4-O5 -119°; C3-C4-C6-C7 -142°; C4-C6-C7-N8 -38°; C6-C7-N8-H15 15°; hydrogen bond N8-H···O5 2.02 Å | 1.28 |
| 3 | C2-C3-C4-O5 7°; C3-C4-C6-C7 -146°; C4-C6-C7-N8 -37°; C6-C7-N8-H15 175°; hydrogen bond N8-H···O5 2.00 Å | 3.39 |
| 4 | C2-C3-C4-O5 118°; C3-C4-C6-C7 -81°; C4-C6-C7-N8 -108°; C6-C7-N8-H15 172° | 4.25 |
| 5 | C2-C3-C4-O5 116°; C3-C4-C6-C7 -81°; C4-C6-C7-N8 -113°; C6-C7-N8-H15 9° | 4.29 |

16
C#CCC(=O)CC(N)=O conformer 1, 0.00 kJ/mol
C -2.3974 1.8016 1.4136
C -2.0118 0.6834 1.1874
C -1.5038 -0.6568 0.9133
C -0.0397 -0.6617 0.4940
O 0.7244 -1.4673 0.9785
C 0.3682 0.3730 -0.5284
C 1.4992 0.0343 -1.4906
N 2.5123 -0.7075 -0.9897
O 1.4847 0.4821 -2.6207
H -2.7467 2.7837 1.6157
H -2.0746 -1.1017 0.0933
H -1.6038 -1.3024 1.7830
H 0.6734 1.2581 0.0380
H -0.4870 0.6797 -1.1258
H 3.2315 -0.9871 -1.6319
H 2.3713 -1.2115 -0.1300

16
C#CCC(=O)CC(N)=O conformer 2, 1.28 kJ/mol
C 2.6145 -1.6150 -0.0427
C 1.8051 -1.1540 -0.8057
C 0.7826 -0.5808 -1.6755
C -0.4165 -0.1143 -0.8612
O -1.5124 -0.5937 -1.0509
C -0.1542 0.9910 0.1366
C -0.8877 0.9293 1.4722
N -2.1665 0.4922 1.4258
O -0.3415 1.3183 2.4850
H 3.3339 -2.0256 0.6216
H 1.1970 0.2796 -2.2067
H 0.4339 -1.3072 -2.4060
H 0.9061 1.0702 0.3583
H -0.4604 1.9201 -0.3544
H -2.4942 0.0178 0.6008
H -2.6397 0.3720 2.3028

16
C#CCC(=O)CC(N)=O conformer 3, 3.39 kJ/mol
C -3.5082 -0.4125 -1.4400
C -2.3055 -0.4284 -1.4031
C -0.8519 -0.4418 -1.3651
C -0.2558 0.1283 -0.0880
O -0.9354 0.4346 0.8635
C 1.2484 0.2982 -0.1275
C 2.0293 0.0760 1.1624
N 1.4360 0.5070 2.2974
O 3.1439 -0.4072 1.1202
H -4.5691 -0.3990 -1.4686
H -0.4727 -1.4627 -1.4644
H -0.4364 0.1119 -2.2105
H 1.6924 -0.3453 -0.8831
H 1.4312 1.3304 -0.4420
H 1.9046 0.3029 3.1615
H 0.4492 0.7077 2.2875

16
C#CCC(=O)CC(N)=O conformer 4, 4.25 kJ/mol
C 1.7648 -2.8540 -0.0783
C 0.8431 -2.1983 -0.4927
C -0.2426 -1.3584 -0.9899
C 0.1716 0.1045 -1.0123
O 0.2216 0.7436 -2.0351
C 0.4653 0.7441 0.3338
C -0.8635 1.1277 0.9646
N -1.1248 2.4578 0.9981
O -1.6335 0.2901 1.3924
H 2.5656 -3.4498 0.2829
H -1.1037 -1.4469 -0.3228
H -0.5292 -1.6470 -1.9985
H 0.9488 0.0279 0.9946
H 1.1080 1.6052 0.1718
H -2.0395 2.7456 1.2959
H -0.5520 3.1077 0.4956

C#CCC(=O)CCl

| conformer | shape | relative energy (kJ/mol) |
| --- | --- | --- |
| 1 | C2-C3-C4-O5 132°; C3-C4-C6-Cl7 -52° | 0.00 |
| 2 | C2-C3-C4-O5 8°; C3-C4-C6-Cl7 -28° | 4.77 |
| 3 | C2-C3-C4-O5 0°; C3-C4-C6-Cl7 -179° | 11.13 |

12
C#CCC(=O)CCl conformer 1, 0.00 kJ/mol
C 1.0941 -2.1915 -0.1450
C 0.7334 -1.1405 -0.6097
C 0.3019 0.1513 -1.1338
C 0.0287 1.1627 -0.0298
O 0.4722 2.2832 -0.0770
C -0.8120 0.7196 1.1503
Cl -2.3459 -0.0010 0.6038
H 1.4096 -3.1251 0.2493
H 1.0560 0.5818 -1.7886
H -0.6181 0.0207 -1.7067
H -0.2832 -0.0416 1.7182
H -1.0364 1.5803 1.7689

12
C#CCC(=O)CCl conformer 2, 4.77 kJ/mol
C 0.9762 2.3058 1.6920
C 0.8613 1.3383 0.9856
C 0.7275 0.1645 0.1372
C -0.7061 -0.1173 -0.2720
O -1.6251 0.6274 -0.0468
C -1.0020 -1.4417 -0.9582
Cl 0.3621 -2.1185 -1.8769
H 1.0734 3.1615 2.3121
H 1.1266 -0.7244 0.6311
H 1.3168 0.2764 -0.7754
H -1.8385 -1.3031 -1.6338
H -1.2723 -2.1690 -0.1950

12
C#CCC(=O)CCl conformer 3, 11.13 kJ/mol
C 0.2739 -2.7237 -1.3074
C 0.2501 -1.7897 -0.5493
C 0.2171 -0.6606 0.3662
C -0.1919 0.6522 -0.2971
O -0.4546 0.7552 -1.4623
C -0.2275 1.8157 0.6811
Cl -0.7150 3.3306 -0.0684
H 0.2914 -3.5433 -1.9814
H 1.1966 -0.5158 0.8284
H -0.4776 -0.8566 1.1865
H -0.9238 1.5882 1.4864
H 0.7613 1.9478 1.1172

C#CCC(=O)CN

| conformer | shape | relative energy (kJ/mol) |
| --- | --- | --- |
| 1 | C2-C3-C4-O5 -139°; C3-C4-C6-N7 178°; C4-C6-N7-H13 -45° | 0.00 |
| 2 | C2-C3-C4-O5 -152°; C3-C4-C6-N7 165°; C4-C6-N7-H13 25° | 1.63 |
| 3 | C2-C3-C4-O5 0°; C3-C4-C6-N7 -180°; C4-C6-N7-H13 -57° | 4.20 |
| 4 | C2-C3-C4-O5 -125°; C3-C4-C6-N7 27°; C4-C6-N7-H13 -81° | 4.52 |
| 5 | C2-C3-C4-O5 -118°; C3-C4-C6-N7 -166°; C4-C6-N7-H13 -153° | 4.85 |

14
C#CCC(=O)CN conformer 1, 0.00 kJ/mol
C -2.6482 -0.6809 -0.8499
C -1.5024 -1.0236 -0.7055
C -0.1066 -1.4153 -0.5394
C 0.8371 -0.2485 -0.2575
O 1.9250 -0.2027 -0.7804
C 0.3787 0.7885 0.7510
N 1.3204 1.8496 1.0250
H -3.6603 -0.3872 -0.9775
H 0.2620 -1.9321 -1.4228
H -0.0225 -2.1048 0.3050
H -0.5674 1.2065 0.4069
H 0.1385 0.2506 1.6736
H 2.2428 1.4548 1.1595
H 1.4029 2.4451 0.2120

14
C#CCC(=O)CN conformer 2, 1.63 kJ/mol
C -2.1977 -0.0551 -1.7788
C -1.1101 -0.4919 -1.5010
C 0.2123 -1.0051 -1.1594
C 0.9254 -0.2489 -0.0451
O 2.1330 -0.2179 -0.0108
C 0.0764 0.4177 1.0067
N 0.8731 0.7853 2.1576
H -3.1562 0.3249 -2.0312
H 0.8681 -1.0061 -2.0277
H 0.1243 -2.0406 -0.8201
H -0.7270 -0.2730 1.2784
H -0.4161 1.2586 0.5031
H 1.8366 0.8982 1.8683
H 0.5579 1.6539 2.5600

14
C#CCC(=O)CN conformer 3, 4.20 kJ/mol
C -2.9998 0.2560 1.6187
C -1.9951 -0.2058 1.1438
C -0.7786 -0.7582 0.5689
C 0.1096 0.2758 -0.1149
O -0.1715 1.4458 -0.1784
C 1.3904 -0.2823 -0.7186
N 2.2488 0.6800 -1.3690
H -3.8854 0.6687 2.0328
H -0.1838 -1.2540 1.3398
H -1.0207 -1.5304 -0.1653
H 1.1124 -1.0654 -1.4285
H 1.9426 -0.7888 0.0769
H 1.7301 1.1544 -2.0969
H 2.5009 1.4044 -0.7093

14
C#CCC(=O)CN conformer 4, 4.52 kJ/mol
C 0.9763 2.2749 -0.5554
C 0.2226 1.6348 0.1337
C -0.6954 0.8212 0.9264
C -1.2297 -0.3614 0.1261
O -2.4166 -0.5421 -0.0008
C -0.2191 -1.2905 -0.5202
N 1.0549 -1.3090 0.1893
H 1.6319 2.8589 -1.1519
H -0.1658 0.4268 1.7950
H -1.5469 1.4092 1.2599
H -0.1469 -0.9864 -1.5711
H -0.6619 -2.2837 -0.5036
H 1.6222 -0.5138 -0.0721
H 1.5745 -2.1391 -0.0553

C#CCC(=O)CN[N+](=O)[O-]

| conformer | shape | relative energy (kJ/mol) |
| --- | --- | --- |
| 1 | C2-C3-C4-O5 -142°; C3-C4-C6-N7 163°; C4-C6-N7-N8 -61°; C6-N7-N8-O9 -24° | 0.00 |
| 2 | C2-C3-C4-O5 -152°; C3-C4-C6-N7 168°; C4-C6-N7-N8 150°; C6-N7-N8-O9 -159° | 2.49 |
| 3 | C2-C3-C4-O5 -13°; C3-C4-C6-N7 161°; C4-C6-N7-N8 -62°; C6-N7-N8-O9 159° | 6.91 |
| 4 | C2-C3-C4-O5 -11°; C3-C4-C6-N7 168°; C4-C6-N7-N8 152°; C6-N7-N8-O9 24° | 8.77 |

16
C#CCC(=O)CN[N+](=O)[O-] conformer 1, 0.00 kJ/mol
C 1.1698 -3.0449 0.4326
C 0.2355 -2.3721 0.0793
C -0.8823 -1.5248 -0.3249
C -0.7886 -0.1113 0.2214
O -1.7622 0.4945 0.5931
C 0.5928 0.5265 0.2561
N 0.5439 1.9603 0.4074
N -0.1095 2.6229 -0.6307
O -0.1585 2.0523 -1.7055
O -0.5203 3.7355 -0.3746
H 1.9858 -3.6522 0.7372
H -0.8976 -1.4341 -1.4147
H -1.8354 -1.9464 -0.0133
H 1.1534 0.2679 -0.6381
H 1.1427 0.1276 1.1086
H 0.1304 2.2984 1.2658

16
C#CCC(=O)CN[N+](=O)[O-] conformer 2, 2.49 kJ/mol
C -0.6312 -2.8567 -1.1009
C -0.3566 -1.7653 -1.5289
C -0.0332 -0.4287 -2.0155
C -0.0483 0.6460 -0.9419
O -0.3033 1.7950 -1.2134
C 0.2967 0.2214 0.4675
N 0.5095 1.4074 1.2602
N 0.1975 1.3164 2.5976
O -0.0124 2.3689 3.1727
O 0.2040 0.2017 3.0925
H -0.8746 -3.8223 -0.7317
H 0.9739 -0.4256 -2.4417
H -0.7151 -0.1156 -2.8037
H -0.5220 -0.3892 0.8564
H 1.1794 -0.4183 0.4579
H 0.1358 2.2650 0.8728

16
C#CCC(=O)CN[N+](=O)[O-] conformer 3, 6.91 kJ/mol
C 0.3097 0.7564 -3.6725
C 0.1555 0.1187 -2.6642
C -0.0401 -0.6502 -1.4455
C -0.2249 0.1983 -0.2025
O 0.0042 1.3782 -0.1454
C -0.7351 -0.5573 1.0197
N -0.4821 0.1377 2.2585
N 0.8741 0.3224 2.5356
O 1.1386 1.2098 3.3186
O 1.6546 -0.4531 2.0129
H 0.4523 1.3222 -4.5593
H -0.8969 -1.3214 -1.5436
H 0.8252 -1.2911 -1.2514
H -0.3045 -1.5538 1.0670
H -1.8174 -0.6655 0.9318
H -0.9132 1.0488 2.3403

16
C#CCC(=O)CN[N+](=O)[O-] conformer 4, 8.77 kJ/mol
C -2.9491 -1.6993 -2.0438
C -2.3605 -1.2061 -1.1180
C -1.6465 -0.6007 -0.0053
C -0.1691 -0.3837 -0.2745
O 0.4180 -0.8460 -1.2198
C 0.5380 0.4808 0.7510
N 1.9600 0.3644 0.5420
N 2.7221 1.4485 0.9139
O 2.2487 2.1914 1.7577
O 3.8193 1.5381 0.3953
H -3.4633 -2.1367 -2.8630
H -2.0932 0.3582 0.2671
H -1.7200 -1.2310 0.8853
H 0.1951 1.5122 0.6278
H 0.2624 0.1727 1.7593
H 2.2381 0.0373 -0.3751

C#CCC(=O)COP(=O)(OC)OC

| conformer | shape | relative energy (kJ/mol) |
| --- | --- | --- |
| 1 | C2-C3-C4-O5 -144°; C3-C4-C6-O7 162°; C4-C6-O7-P8 -75°; C6-O7-P8-O9 12°; O7-P8-O10-C11 -84° | 0.00 |
| 2 | C2-C3-C4-O5 144°; C3-C4-C6-O7 -165°; C4-C6-O7-P8 78°; C6-O7-P8-O9 -14°; O7-P8-O10-C11 -178° | 0.05 |
| 3 | C2-C3-C4-O5 19°; C3-C4-C6-O7 -164°; C4-C6-O7-P8 77°; C6-O7-P8-O9 -9°; O7-P8-O10-C11 -180° | 6.10 |
| 4 | C2-C3-C4-O5 -17°; C3-C4-C6-O7 155°; C4-C6-O7-P8 -76°; C6-O7-P8-O9 13°; O7-P8-O10-C11 -57° | 7.78 |
| 5 | C2-C3-C4-O5 172°; C3-C4-C6-O7 -179°; C4-C6-O7-P8 96°; C6-O7-P8-O9 -177°; O7-P8-O10-C11 176° | 8.09 |